## Deprotonation enthalpy by substituent, calculated (isolated molecules, 298.15 K, ±2 kJ/mol)

substituent: molecule, product, deprotonation enthalpy (kJ/mol)
trifluoromethyl: O=CCOC(=O)C(O)C(F)(F)F, O=CCOC(=O)C([O-])C(F)(F)F, 1456
acetamido: CC(=O)NC(O)C(=O)OCC=O, CC(=O)NC([O-])C(=O)OCC=O, 1458
formyl: O=CCOC(=O)C(O)C=O, O=CCOC(=O)C([O-])C=O, 1474
methoxy: COC(O)C(=O)OCC=O, COC([O-])C(=O)OCC=O, 1475
hydroxymethyl: O=CCOC(=O)C(O)CO, O=CCOC(=O)C([O-])CO, 1478
dimethylamino: CN(C)C(O)C(=O)OCC=O, CN(C)C([O-])C(=O)OCC=O, 1495
H: O=CCOC(=O)CO, O=CCOC(=O)C[O-], 1507
isopropyl: CC(C)C(O)C(=O)OCC=O, CC(C)C([O-])C(=O)OCC=O, 1520